**Bonds broken and formed, calculated (isolated molecules, 298.15 K, bond dissociation enthalpies in kJ/mol, ±2 kJ/mol)**

CS(=O)C=CC(=O)OCC(F)F + hydrogen, [H][H] → O=COCC(F)F + C=CS(C)=O
Broken: C-C in CS(=O)C=CC(=O)OCC(F)F 442, H-H in hydrogen, [H][H] 435
Formed: C-H in O=COCC(F)F 420, C-H in C=CS(C)=O 463
ΔH = 877 - 883 = -6 kJ/mol